# Conformers, computed (isolated molecules, atoms numbered as in the SMILES, hydrogens last, ±0.4 kJ/mol)

## C=C(C)CC(=O)SC

conformer: shape | relative energy (kJ/mol)
1: C1-C2-C4-C5 106°; C2-C4-C5-O6 75°; C4-C5-S7-C8 177° | 0.0
2: C1-C2-C4-C5 111°; C2-C4-C5-O6 78°; C4-C5-S7-C8 178° | 0.1
3: C1-C2-C4-C5 117°; C2-C4-C5-O6 -30°; C4-C5-S7-C8 176° | 2.3
4: C1-C2-C4-C5 -4°; C2-C4-C5-O6 80°; C4-C5-S7-C8 178° | 4.7

18
C=C(C)CC(=O)SC conformer 1, 0.0 kJ/mol
C -2.258 0.282 -0.901
C -1.549 -0.046 0.180
C -1.714 0.638 1.503
C -0.509 -1.139 0.115
C 0.883 -0.540 0.137
O 1.405 -0.090 1.129
S 1.664 -0.529 -1.449
C 3.191 0.304 -0.997
H -2.116 -0.229 -1.844
H -2.996 1.071 -0.866
H -2.036 -0.078 2.261
H -0.765 1.052 1.845
H -2.451 1.435 1.441
H -0.640 -1.734 -0.788
H -0.589 -1.790 0.986
H 2.983 1.324 -0.688
H 3.673 -0.231 -0.185
H 3.824 0.301 -1.879

18
C=C(C)CC(=O)SC conformer 2, 0.1 kJ/mol
C 1.284 2.076 -0.489
C 1.323 0.750 -0.342
C 1.832 -0.171 -1.409
C 0.844 0.105 0.936
C -0.431 -0.676 0.693
O -0.460 -1.772 0.186
S -1.891 0.191 1.185
C -3.113 -1.020 0.667
H 1.626 2.546 -1.400
H 0.913 2.719 0.297
H 1.074 -0.904 -1.684
H 2.694 -0.733 -1.046
H 2.126 0.386 -2.295
H 1.586 -0.609 1.298
H 0.674 0.864 1.698
H -2.960 -1.952 1.201
H -4.088 -0.605 0.908
H -3.033 -1.195 -0.402

18
C=C(C)CC(=O)SC conformer 3, 2.3 kJ/mol
C -0.211 2.659 -0.883
C -0.610 1.401 -0.699
C -1.964 1.050 -0.163
C 0.290 0.246 -1.030
C 0.644 -0.590 0.188
O 0.719 -0.154 1.309
S 0.974 -2.286 -0.202
C 1.456 -2.849 1.435
H -0.862 3.492 -0.653
H 0.776 2.887 -1.263
H -2.561 1.942 0.011
H -1.873 0.508 0.779
H -2.501 0.404 -0.861
H 1.234 0.602 -1.448
H -0.169 -0.407 -1.776
H 2.317 -2.286 1.782
H 1.708 -3.902 1.344
H 0.633 -2.718 2.130

18
C=C(C)CC(=O)SC conformer 4, 4.7 kJ/mol
C 0.559 -1.039 -1.464
C 1.306 -0.312 -0.633
C 2.739 0.019 -0.920
C 0.799 0.244 0.678
C -0.666 -0.016 0.925
O -1.102 -1.068 1.325
S -1.704 1.367 0.549
C -3.294 0.621 0.927
H 0.978 -1.413 -2.387
H -0.469 -1.289 -1.247
H 3.063 -0.418 -1.862
H 3.387 -0.355 -0.125
H 2.885 1.099 -0.970
H 0.994 1.319 0.706
H 1.355 -0.213 1.500
H -3.465 -0.237 0.285
H -4.049 1.382 0.748
H -3.316 0.308 1.966

## CC(C)(C)[C@@H]1COC(=O)[C@@H]1F

conformer: shape; relative energy (kJ/mol)
1: C1-C2-C5-C6 172°; 0.0
2: C1-C2-C5-C6 -176°; 3.2

## CSC[C@@H](C#N)CN

conformer: shape | relative energy (kJ/mol)
1: C1-S2-C3-C4 -76°; S2-C3-C4-C5 170°; C3-C4-C7-N8 -62°; C4-C7-N8-H17 167° | 0.0
2: C1-S2-C3-C4 99°; S2-C3-C4-C5 174°; C3-C4-C7-N8 -60°; C4-C7-N8-H17 175° | 1.6
3: C1-S2-C3-C4 -174°; S2-C3-C4-C5 -178°; C3-C4-C7-N8 -56°; C4-C7-N8-H17 -56° | 4.2
4: C1-S2-C3-C4 -90°; S2-C3-C4-C5 67°; C3-C4-C7-N8 65°; C4-C7-N8-H17 -163° | 4.6
5: C1-S2-C3-C4 -177°; S2-C3-C4-C5 174°; C3-C4-C7-N8 179°; C4-C7-N8-H17 71° | 5.4

18
CSC[C@@H](C#N)CN conformer 1, 0.0 kJ/mol
C -0.926 2.704 0.472
S -1.228 1.128 1.290
C 0.347 0.315 0.971
C 0.492 -0.190 -0.471
C 1.876 -0.625 -0.697
N 2.956 -1.006 -0.856
C -0.461 -1.348 -0.787
N -0.162 -2.488 0.067
H -0.047 3.188 0.892
H -0.809 2.589 -0.603
H -1.797 3.328 0.660
H 0.396 -0.538 1.646
H 1.155 1.001 1.222
H 0.294 0.626 -1.169
H -1.470 -1.004 -0.567
H -0.402 -1.565 -1.858
H -0.903 -3.171 0.022
H 0.689 -2.947 -0.234

18
CSC[C@@H](C#N)CN conformer 2, 1.6 kJ/mol
C 1.791 1.655 -0.655
S 1.234 0.409 -1.833
C 0.740 -0.920 -0.715
C -0.772 -0.965 -0.453
C -1.084 -2.156 0.348
N -1.310 -3.064 1.028
C -1.316 0.274 0.260
N -0.669 0.438 1.556
H 2.603 1.262 -0.048
H 2.159 2.491 -1.245
H 0.986 1.990 -0.008
H 1.052 -1.856 -1.174
H 1.278 -0.804 0.224
H -1.291 -1.063 -1.408
H -1.083 1.137 -0.363
H -2.406 0.188 0.315
H -0.973 1.298 1.992
H -0.940 -0.314 2.179

18
CSC[C@@H](C#N)CN conformer 3, 4.2 kJ/mol
C 2.449 0.947 1.548
S 1.213 -0.334 1.282
C 0.020 0.658 0.358
C -1.261 -0.142 0.114
C -2.179 0.682 -0.678
N -2.872 1.318 -1.351
C -1.025 -1.486 -0.614
N -0.334 -1.413 -1.882
H 2.035 1.765 2.134
H 3.266 0.490 2.100
H 2.826 1.321 0.599
H -0.212 1.559 0.926
H 0.455 0.961 -0.596
H -1.739 -0.352 1.073
H -0.454 -2.131 0.052
H -1.994 -1.958 -0.769
H -0.807 -0.799 -2.531
H 0.615 -1.087 -1.765

18
CSC[C@@H](C#N)CN conformer 4, 4.6 kJ/mol
C 0.124 -0.478 -2.991
S 0.307 -1.648 -1.629
C -0.467 -0.742 -0.275
C 0.478 0.158 0.525
C 0.961 1.283 -0.280
N 1.310 2.195 -0.900
C -0.194 0.697 1.797
N -0.481 -0.410 2.699
H 0.511 -0.982 -3.874
H -0.927 -0.249 -3.149
H 0.688 0.434 -2.823
H -1.304 -0.161 -0.666
H -0.864 -1.485 0.412
H 1.351 -0.431 0.813
H 0.444 1.472 2.231
H -1.135 1.172 1.519
H -1.156 -0.135 3.397
H 0.355 -0.691 3.194

## CC(C)C/C=C/Cl

1: C1-C2-C4-C5 -173°; C2-C4-C5-C6 -120° | 0.0
2: C1-C2-C4-C5 61°; C2-C4-C5-C6 115° | 2.7
3: C1-C2-C4-C5 69°; C2-C4-C5-C6 11° | 6.2
4: C1-C2-C4-C5 -65°; C2-C4-C5-C6 0° | 17.2

18
CC(C)C/C=C/Cl conformer 1, 0.0 kJ/mol
C -1.293 0.005 1.814
C -0.319 -0.441 0.732
C 1.116 -0.123 1.132
C -0.678 0.217 -0.605
C 0.139 -0.295 -1.749
C 0.924 0.483 -2.485
Cl 1.868 -0.117 -3.804
H -1.068 -0.475 2.765
H -2.322 -0.237 1.547
H -1.229 1.085 1.961
H -0.412 -1.525 0.607
H 1.366 -0.586 2.087
H 1.828 -0.472 0.386
H 1.245 0.957 1.239
H -1.735 0.034 -0.814
H -0.552 1.299 -0.515
H 0.088 -1.354 -1.974
H 1.034 1.545 -2.326

18
CC(C)C/C=C/Cl conformer 2, 2.7 kJ/mol
C -1.921 -0.168 -0.114
C -0.715 0.723 -0.387
C -0.011 0.306 -1.671
C 0.258 0.748 0.802
C 0.841 -0.589 1.141
C 2.139 -0.851 1.028
Cl 2.823 -2.392 1.412
H -2.648 -0.087 -0.922
H -2.418 0.107 0.817
H -1.626 -1.215 -0.044
H -1.074 1.749 -0.511
H -0.688 0.367 -2.522
H 0.850 0.944 -1.876
H 0.347 -0.722 -1.598
H 1.069 1.447 0.585
H -0.271 1.134 1.678
H 0.178 -1.372 1.487
H 2.868 -0.129 0.695

18
CC(C)C/C=C/Cl conformer 3, 6.2 kJ/mol
C -0.198 0.370 -1.537
C 0.635 0.074 -0.294
C 1.921 0.890 -0.320
C -0.141 0.378 0.986
C -1.294 -0.524 1.317
C -1.562 -1.678 0.715
Cl -2.896 -2.675 1.183
H 0.351 0.110 -2.442
H -0.430 1.435 -1.582
H -1.140 -0.175 -1.541
H 0.909 -0.985 -0.292
H 2.553 0.665 0.539
H 1.694 1.958 -0.300
H 2.494 0.689 -1.225
H -0.514 1.406 0.931
H 0.547 0.363 1.837
H -1.940 -0.212 2.128
H -0.992 -2.091 -0.101

18
CC(C)C/C=C/Cl conformer 4, 17.2 kJ/mol
C -1.445 -0.787 0.579
C -0.040 -0.337 0.966
C 1.029 -1.320 0.496
C 0.257 1.112 0.573
C 0.297 1.519 -0.873
C 0.101 0.760 -1.946
Cl 0.185 1.410 -3.550
H -1.660 -1.767 1.006
H -1.574 -0.863 -0.499
H -2.193 -0.087 0.951
H -0.003 -0.339 2.059
H 2.023 -0.984 0.793
H 1.034 -1.443 -0.585
H 0.860 -2.301 0.939
H 1.219 1.397 1.010
H -0.481 1.756 1.063
H 0.513 2.567 -1.046
H -0.121 -0.292 -1.937